**Calculated proton affinities (isolated molecules, 298.15 K, ±0.5 kcal/mol)**

O=C(OCC1CC1)C(O)O

ion formed	atom	proton affinity (kcal/mol)
OC(O)C(=[OH+])OCC1CC1	O	200.8
O=C([OH+]CC1CC1)C(O)O	O	184.5

O=C(OCC1CC1)C(O)[N+](=O)[O-]

ion formed	atom	proton affinity (kcal/mol)
O=[N+]([O-])C(O)C(=[OH+])OCC1CC1	O	191.1
O=C([OH+]CC1CC1)C(O)[N+](=O)[O-]	O	173.8

O=C(OCCO)C(O)Br

ion formed	atom	proton affinity (kcal/mol)
OCCOC(=[OH+])C(O)Br	O	198.9
O=C([OH+]CCO)C(O)Br	O	181.2

O=C(OCCO)C(O)C1CC1

ion formed	atom	proton affinity (kcal/mol)
OCCOC(=[OH+])C(O)C1CC1	O	206.1
O=C(OCCO)C([OH2+])C1CC1	O	199.9
O=C([OH+]CCO)C(O)C1CC1	O	191.8

O=C(OCCO)C(O)Cl

ion formed	atom	proton affinity (kcal/mol)
OCCOC(=[OH+])C(O)Cl	O	197.6
O=C([OH+]CCO)C(O)Cl	O	180.4

O=C(OCCO)C(O)O

ion formed	atom	proton affinity (kcal/mol)
OCCOC(=[OH+])C(O)O	O	199.8
O=C(OCCO)C(O)[OH2+]	O	196.9
O=C([OH+]CCO)C(O)O	O	185.1

O=C(OCCO)C(O)[N+](=O)[O-]

ion formed	atom	proton affinity (kcal/mol)
O=[N+]([O-])C(O)C(=[OH+])OCCO	O	196.1
O=C([OH+]CCO)C(O)[N+](=O)[O-]	O	176.6

O=C(OCCc1ccccc1)C(O)Br

ion formed	atom	proton affinity (kcal/mol)
OC(Br)C(=[OH+])OCCc1ccccc1	O	199.3
O=C(OCCc1ccccc1)C([OH2+])Br	O	185.6
O=C([OH+]CCc1ccccc1)C(O)Br	O	183.2